# Conformers, computed (gas phase, atoms numbered as in the SMILES, hydrogens last, from a machine-learned potential, ±0.004 eV)

## C=C[C@@H]1C[C@@]2(OC)CS[C@H](NC(C)=O)[C@H]2CCS1

conformer: shape | energy above the lowest (eV)
1: C1-C2-C3-C4 2°; C4-C5-O6-C7 81°; S9-C10-N11-C12 93°; C10-N11-C12-C13 -177°; hydrogen bond N11-H···O6 2.16 Å | 0.000
2: C1-C2-C3-C4 11°; C4-C5-O6-C7 69°; S9-C10-N11-C12 96°; C10-N11-C12-C13 -173°; hydrogen bond N11-H···O6 2.10 Å | 0.028
3: C1-C2-C3-C4 -118°; C4-C5-O6-C7 73°; S9-C10-N11-C12 160°; C10-N11-C12-C13 175° | 0.052
4: C1-C2-C3-C4 -116°; C4-C5-O6-C7 73°; S9-C10-N11-C12 161°; C10-N11-C12-C13 173° | 0.053
5: C1-C2-C3-C4 -119°; C4-C5-O6-C7 -73°; S9-C10-N11-C12 156°; C10-N11-C12-C13 179° | 0.066

## O=C[C@@H](/C=C/OC(F)(F)F)CCO

1: O1-C2-C3-C4 -112°; C2-C3-C4-C5 28°; C4-C5-O6-C7 176°; C5-O6-C7-F8 60°; C2-C3-C11-C12 68° | 0.000
2: O1-C2-C3-C4 -119°; C2-C3-C4-C5 34°; C4-C5-O6-C7 179°; C5-O6-C7-F8 180°; C2-C3-C11-C12 -178° | 0.007
3: O1-C2-C3-C4 13°; C2-C3-C4-C5 -130°; C4-C5-O6-C7 -176°; C5-O6-C7-F8 -61°; C2-C3-C11-C12 -70° | 0.014
4: O1-C2-C3-C4 94°; C2-C3-C4-C5 114°; C4-C5-O6-C7 -178°; C5-O6-C7-F8 60°; C2-C3-C11-C12 67° | 0.016
5: O1-C2-C3-C4 -113°; C2-C3-C4-C5 -109°; C4-C5-O6-C7 171°; C5-O6-C7-F8 -60°; C2-C3-C11-C12 71° | 0.030